Distorted molecules, computed positions (Å) and forces (eV/Å, ±0.009). Atoms in the order of the SMILES, hydrogens last

Sn1ccnn1:

Energy above the relaxed shape: 0.416 eV

| atom | x (Å) | y (Å) | z (Å) | Fx (eV/Å) | Fy (eV/Å) | Fz (eV/Å) |
| --- | --- | --- | --- | --- | --- | --- |
| S1 | -1.098 | -0.271 | 1.935 | -2.581 | -0.754 | 1.857 |
| N2 | -0.256 | -0.322 | 0.576 | 2.220 | 0.141 | -2.665 |
| C3 | 0.220 | 0.783 | -0.059 | -0.205 | 0.189 | -1.161 |
| C4 | 0.899 | 0.284 | -1.152 | 0.447 | 0.533 | 0.841 |
| N5 | 0.947 | -1.110 | -1.042 | 0.480 | 2.104 | -2.175 |
| N6 | 0.247 | -1.464 | -0.092 | -1.642 | -1.103 | 3.088 |
| H7 | -2.345 | -0.488 | 1.360 | 0.842 | 0.220 | 0.604 |
| H8 | -0.057 | 1.799 | 0.283 | 0.351 | -1.004 | -0.425 |
| H9 | 1.393 | 0.852 | -1.923 | 0.091 | -0.326 | 0.036 |

COc1ccc(CC(N)=S)cc1:

Energy above the relaxed shape: 11.922 eV

| atom | x (Å) | y (Å) | z (Å) | Fx (eV/Å) | Fy (eV/Å) | Fz (eV/Å) |
| --- | --- | --- | --- | --- | --- | --- |
| C1 | -3.858 | 0.534 | -0.096 | -2.023 | -0.121 | 11.753 |
| O2 | -2.853 | 0.471 | -0.834 | -3.568 | 1.803 | -6.662 |
| C3 | -1.713 | 0.122 | -0.520 | 5.471 | -2.038 | 1.552 |
| C4 | -1.381 | -0.123 | 0.919 | 13.603 | -1.135 | -12.225 |
| C5 | 0.159 | -0.573 | 1.087 | -10.150 | 3.674 | -4.186 |
| C6 | 0.860 | -0.645 | -0.045 | 4.205 | -1.362 | 5.022 |
| C7 | 2.272 | -1.011 | 0.223 | 3.378 | -6.154 | 1.714 |
| C8 | 3.396 | -0.110 | 0.455 | -2.866 | 5.414 | -3.633 |
| N9 | 2.899 | 1.205 | 0.322 | -14.541 | -11.961 | 0.168 |
| S10 | 4.912 | -0.174 | -0.016 | 2.967 | -1.538 | 0.475 |
| C11 | 0.496 | -0.547 | -1.266 | -9.472 | 3.496 | -4.659 |
| C12 | -0.962 | -0.022 | -1.745 | 10.366 | -5.494 | 20.759 |
| H13 | -3.658 | 1.403 | 0.801 | -0.229 | -1.894 | -1.594 |
| H14 | -4.083 | -0.427 | 0.643 | 0.895 | 1.695 | -1.870 |
| H15 | -4.800 | 0.835 | -0.283 | -2.727 | 0.910 | -2.898 |
| H16 | -2.039 | -0.123 | 1.515 | -8.552 | 0.079 | 8.501 |
| H17 | 0.268 | -0.798 | 2.010 | 2.196 | -1.606 | 5.839 |
| H18 | 2.509 | -1.632 | 1.244 | -1.643 | 0.681 | -1.852 |
| H19 | 2.696 | -1.813 | -0.516 | -0.942 | 1.470 | 1.034 |
| H20 | 1.694 | 1.374 | 0.631 | 5.023 | -0.474 | -1.090 |
| H21 | 3.412 | 1.836 | 0.450 | 9.574 | 11.996 | 2.524 |
| H22 | 1.145 | -0.558 | -1.983 | 3.834 | -0.534 | -4.033 |
| H23 | -1.218 | 0.153 | -2.542 | -4.799 | 3.093 | -14.639 |